Computed conformers (isolated molecules, atoms numbered as in the SMILES, hydrogens last, ±0.4 kJ/mol)

CN(C)c1ccc2cnnnc2c1/C=C/c1ccncn1:

conformer,shape,relative energy (kJ/mol)
1,C1-N2-C4-C5 -17°; C12-C13-C14-C15 -26°; C14-C15-C16-C17 -177°,0.00
2,C1-N2-C4-C5 120°; C12-C13-C14-C15 160°; C14-C15-C16-C17 0°,5.82
3,C1-N2-C4-C5 -16°; C12-C13-C14-C15 156°; C14-C15-C16-C17 174°,8.43
4,C1-N2-C4-C5 18°; C12-C13-C14-C15 33°; C14-C15-C16-C17 20°,9.25

CN(C)c1ccc2cnnnc2c1/C=C\c1ccncn1:

conformer,shape,relative energy (kJ/mol)
1,C1-N2-C4-C5 139°; C12-C13-C14-C15 129°; C14-C15-C16-C17 -48°,0.00
2,C1-N2-C4-C5 -115°; C12-C13-C14-C15 53°; C14-C15-C16-C17 -154°,2.18
3,C1-N2-C4-C5 -18°; C12-C13-C14-C15 -52°; C14-C15-C16-C17 149°,2.23
4,C1-N2-C4-C5 16°; C12-C13-C14-C15 52°; C14-C15-C16-C17 26°,8.98

O=C(Cc1cccs1)Cc1cccs1:

conformer,shape,relative energy (kJ/mol)
1,O1-C2-C3-C4 124°; C2-C3-C4-C5 115°; O1-C2-C9-C10 124°; C2-C9-C10-C11 114°,0.00
2,O1-C2-C3-C4 112°; C2-C3-C4-C5 -66°; O1-C2-C9-C10 121°; C2-C9-C10-C11 111°,0.64
3,O1-C2-C3-C4 109°; C2-C3-C4-C5 -65°; O1-C2-C9-C10 121°; C2-C9-C10-C11 111°,0.72
4,O1-C2-C3-C4 -113°; C2-C3-C4-C5 67°; O1-C2-C9-C10 -112°; C2-C9-C10-C11 66°,1.54

CP(C)N(N)c1nccnn1:

conformer,shape,relative energy (kJ/mol)
1,C1-P2-N4-N5 51°; P2-N4-N5-H18 -125°; P2-N4-C6-N7 -1°,0.00
2,C1-P2-N4-N5 51°; P2-N4-N5-H18 -124°; P2-N4-C6-N7 -177°,5.07
3,C1-P2-N4-N5 127°; P2-N4-N5-H18 123°; P2-N4-C6-N7 -180°,9.02
4,C1-P2-N4-N5 130°; P2-N4-N5-H18 123°; P2-N4-C6-N7 1°,9.33

CC#CC#CCS(C)(=O)=O:

conformer,shape,relative energy (kJ/mol)
1,C5-C6-S7-C8 -56°,0.00
2,C5-C6-S7-C8 180°,10.18

C=Cc1cncc(C(=O)O)c1:

conformer,shape,relative energy (kJ/mol)
1,C1-C2-C3-C4 179°; C6-C7-C8-O9 179°; C7-C8-O10-H17 180°,0.00
2,C1-C2-C3-C4 -177°; C6-C7-C8-O9 2°; C7-C8-O10-H17 180°,1.35
3,C1-C2-C3-C4 0°; C6-C7-C8-O9 -178°; C7-C8-O10-H17 -180°,1.82
4,C1-C2-C3-C4 0°; C6-C7-C8-O9 0°; C7-C8-O10-H17 180°,3.18
5,C1-C2-C3-C4 171°; C6-C7-C8-O9 -165°; C7-C8-O10-H17 6°,25.48